Computed enthalpies of isomers (gas phase, 298.15 K, machine-learned potential, ±1.8 kJ/mol)

C7H8BrFS:

isomer	relative enthalpy (kJ/mol)
FCC[C@@H](Br)c1cccs1	4.7
F[C@@H](Br)CCc1cccs1	0.0

C6H10O3:

isomer	relative enthalpy (kJ/mol)
C=C(O)CO/C=C/CO	211.8
CC(=O)O[C@@H](C)[C@H]1CO1	117.5
C=C[C@@H](OC)OC(C)=O	107.7
CC(=O)O[C@@H](C)C(C)=O	0.0